## Conformers, computed (gas phase, atoms numbered as in the SMILES, hydrogens last, from a machine-learned potential, ±0.1 kcal/mol)

### CCOC(=O)c1cccc(C(C)(C)C)c1

| conformer | shape | relative energy (kcal/mol) |
| --- | --- | --- |
| 1 | C1-C2-O3-C4 -178°; C2-O3-C4-O5 0°; O3-C4-C6-C7 1°; C9-C10-C11-C12 1° | 0.00 |
| 2 | C1-C2-O3-C4 -180°; C2-O3-C4-O5 0°; O3-C4-C6-C7 0°; C9-C10-C11-C12 -180° | 0.01 |
| 3 | C1-C2-O3-C4 180°; C2-O3-C4-O5 0°; O3-C4-C6-C7 -180°; C9-C10-C11-C12 -120° | 0.09 |
| 4 | C1-C2-O3-C4 83°; C2-O3-C4-O5 1°; O3-C4-C6-C7 2°; C9-C10-C11-C12 -120° | 0.12 |
| 5 | C1-C2-O3-C4 -83°; C2-O3-C4-O5 -1°; O3-C4-C6-C7 178°; C9-C10-C11-C12 0° | 0.23 |

### CP(C)CC(=O)C(=O)CC1CCC1

| conformer | shape | relative energy (kcal/mol) |
| --- | --- | --- |
| 1 | C1-P2-C4-C5 -42°; P2-C4-C5-O6 -84°; C4-C5-C7-O8 7°; C5-C7-C9-C10 172°; C7-C9-C10-C11 -174° | 0.00 |
| 2 | C1-P2-C4-C5 49°; P2-C4-C5-O6 85°; C4-C5-C7-O8 -4°; C5-C7-C9-C10 -87°; C7-C9-C10-C11 77° | 0.24 |
| 3 | C1-P2-C4-C5 -42°; P2-C4-C5-O6 -82°; C4-C5-C7-O8 -1°; C5-C7-C9-C10 -79°; C7-C9-C10-C11 -64° | 0.55 |
| 4 | C1-P2-C4-C5 -60°; P2-C4-C5-O6 84°; C4-C5-C7-O8 -7°; C5-C7-C9-C10 -172°; C7-C9-C10-C11 172° | 0.70 |
| 5 | C1-P2-C4-C5 179°; P2-C4-C5-O6 92°; C4-C5-C7-O8 -25°; C5-C7-C9-C10 -74°; C7-C9-C10-C11 -65° | 0.78 |

### CCS[C@]12CCCO[C@]1(NC(C)=O)C[C@H](C(C)(C)C)O2

| conformer | shape | relative energy (kcal/mol) |
| --- | --- | --- |
| 1 | C1-C2-S3-C4 -165°; C2-S3-C4-C5 -71°; O8-C9-N10-C11 -66°; C9-N10-C11-C12 24°; C14-C15-C16-C17 -61°; S3 on C4 axial; O20 on C4 equatorial; N10 on C9 axial; C14 on C9 equatorial | 0.00 |
| 2 | C1-C2-S3-C4 106°; C2-S3-C4-C5 -71°; O8-C9-N10-C11 -70°; C9-N10-C11-C12 21°; C14-C15-C16-C17 -62°; S3 on C4 axial; O20 on C4 equatorial; N10 on C9 axial; C14 on C9 equatorial | 0.77 |
| 3 | C1-C2-S3-C4 107°; C2-S3-C4-C5 -71°; O8-C9-N10-C11 -69°; C9-N10-C11-C12 -172°; C14-C15-C16-C17 59°; S3 on C4 axial; O20 on C4 equatorial; N10 on C9 axial; C14 on C9 equatorial | 0.86 |
| 4 | C1-C2-S3-C4 -61°; C2-S3-C4-C5 -49°; O8-C9-N10-C11 -69°; C9-N10-C11-C12 19°; C14-C15-C16-C17 63°; S3 on C4 axial; O20 on C4 equatorial; N10 on C9 axial; C14 on C9 equatorial | 1.76 |
| 5 | C1-C2-S3-C4 -60°; C2-S3-C4-C5 -50°; O8-C9-N10-C11 -69°; C9-N10-C11-C12 -172°; C14-C15-C16-C17 64°; S3 on C4 axial; O20 on C4 equatorial; N10 on C9 axial; C14 on C9 equatorial | 1.89 |

### CCS[C@]12CCCO[C@]1(NC(C)=O)C[C@@H](C(C)(C)C)O2

| conformer | shape | relative energy (kcal/mol) |
| --- | --- | --- |
| 1 | C1-C2-S3-C4 177°; C2-S3-C4-C5 -82°; O8-C9-N10-C11 -69°; C9-N10-C11-C12 -172°; C14-C15-C16-C17 179°; S3 on C4 axial; O20 on C4 equatorial; N10 on C9 axial; C14 on C9 equatorial | 0.00 |
| 2 | C1-C2-S3-C4 -168°; C2-S3-C4-C5 -79°; O8-C9-N10-C11 -64°; C9-N10-C11-C12 23°; C14-C15-C16-C17 -62°; S3 on C4 axial; O20 on C4 equatorial; N10 on C9 axial; C14 on C9 equatorial | 0.06 |
| 3 | C1-C2-S3-C4 -86°; C2-S3-C4-C5 -74°; O8-C9-N10-C11 -68°; C9-N10-C11-C12 -174°; C14-C15-C16-C17 58°; S3 on C4 axial; O20 on C4 equatorial; N10 on C9 axial; C14 on C9 equatorial | 0.60 |
| 4 | C1-C2-S3-C4 -86°; C2-S3-C4-C5 -74°; O8-C9-N10-C11 -65°; C9-N10-C11-C12 13°; C14-C15-C16-C17 179°; S3 on C4 axial; O20 on C4 equatorial; N10 on C9 axial; C14 on C9 equatorial | 0.94 |
| 5 | C1-C2-S3-C4 -85°; C2-S3-C4-C5 -72°; O8-C9-N10-C11 -60°; C9-N10-C11-C12 21°; C14-C15-C16-C17 60° | 3.90 |

### CCS[C@]12CCCO[C@@]1(NC(C)=O)C[C@@H](C(C)(C)C)O2

| conformer | shape | relative energy (kcal/mol) |
| --- | --- | --- |
| 1 | C1-C2-S3-C4 -161°; C2-S3-C4-C5 -63°; O8-C9-N10-C11 73°; C9-N10-C11-C12 177°; C14-C15-C16-C17 180°; S3 on C4 equatorial; O20 on C4 axial; N10 on C9 axial; C14 on C9 equatorial | 0.00 |
| 2 | C1-C2-S3-C4 -86°; C2-S3-C4-C5 -67°; O8-C9-N10-C11 74°; C9-N10-C11-C12 178°; C14-C15-C16-C17 -62°; S3 on C4 equatorial; O20 on C4 axial; N10 on C9 axial; C14 on C9 equatorial | 0.37 |
| 3 | C1-C2-S3-C4 -99°; C2-S3-C4-C5 -134°; O8-C9-N10-C11 70°; C9-N10-C11-C12 170°; C14-C15-C16-C17 -64°; S3 on C4 equatorial; O20 on C4 axial; N10 on C9 axial; C14 on C9 equatorial | 4.87 |
| 4 | C1-C2-S3-C4 80°; C2-S3-C4-C5 17°; O8-C9-N10-C11 57°; C9-N10-C11-C12 -20°; C14-C15-C16-C17 59°; S3 on C4 equatorial; O20 on C4 axial; N10 on C9 axial; C14 on C9 equatorial | 5.18 |
| 5 | C1-C2-S3-C4 70°; C2-S3-C4-C5 -104°; O8-C9-N10-C11 66°; C9-N10-C11-C12 178°; C14-C15-C16-C17 -64° | 5.20 |

### C#C[C@H]1C[C@@H](N)CCC1=O

| conformer | shape | relative energy (kcal/mol) |
| --- | --- | --- |
| 1 | C4-C5-N6-H16 -61° | 0.00 |
| 2 | C4-C5-N6-H16 -57° | 0.12 |
| 3 | C4-C5-N6-H16 51° | 0.48 |
| 4 | C4-C5-N6-H16 -169° | 2.92 |
| 5 | C4-C5-N6-H16 -55° | 3.29 |